## Reaction enthalpies from bond strengths (computed, isolated molecules, 298.15 K, bond dissociation enthalpies in kcal/mol, machine-learned potential, ±0.6 kcal/mol)

CN(C)c1ccc2c(C(C)(C)C)c[nH]c2c1 + hydrogen chloride (Cl) -> chloromethane (CCl) + CC(C)c1c[nH]c2cc(N(C)C)ccc12
Broken: C-C in CN(C)c1ccc2c(C(C)(C)C)c[nH]c2c1 76.7, Cl-H in hydrogen chloride (Cl) 103.0
Formed: C-Cl in chloromethane (CCl) 83.6, C-H in CC(C)c1c[nH]c2cc(N(C)C)ccc12 86.6
ΔH = 179.7 - 170.2 = 9.5 kcal/mol

CS(=O)C(=O)C1CO1 + hydrogen chloride (Cl) -> CS(=O)C(=O)C1(Cl)CO1 + hydrogen ([H][H])
Broken: C-H in CS(=O)C(=O)C1CO1 94.4, Cl-H in hydrogen chloride (Cl) 103.0
Formed: C-Cl in CS(=O)C(=O)C1(Cl)CO1 75.2, H-H in hydrogen ([H][H]) 104.1
ΔH = 197.4 - 179.3 = 18.1 kcal/mol